Isomers (computed, isolated molecules, 298.15 K)

**C4H9NO4SSi (±0.2 kcal/mol)**

isomer	enthalpy above the lowest of these (kcal/mol)
CS(=O)(=O)CC(=O)O/N=C/[SiH3]	0.1
CS(=O)(=O)CC(=O)O/N=C\[SiH3]	0.0

**C13H13N3OS (±0.8 kcal/mol)**

isomer	enthalpy above the lowest of these (kcal/mol)
CO[C@@H]1C[C@@H](/N=C/c2cccc3nccnc23)S1	33.8
O=C(Cc1nnsn1)c1ccc2c(c1)CCCC2	9.8
O=C(Nc1cccs1)c1ccc2c(c1)NCNC2	0.0

**C5H5BN2O4 (±0.2 kcal/mol)**

isomer	enthalpy above the lowest of these (kcal/mol)
N#C[C@@H]1C(=O)NC(=O)[C@@H]1B(O)O	1.7
N#C[C@@H]1C(=O)NC(=O)[C@H]1B(O)O	0.0

**C16H24N2O (±0.3 kcal/mol)**

isomer	enthalpy above the lowest of these (kcal/mol)
C[C@@H]1CNC[C@@H]2CCCC[C@]21OCc1ccccn1	2.3
C[C@@H]1CNC[C@@H]2CCCC[C@@]21OCc1ccccn1	0.6
C[C@@H]1CNC[C@H]2CCCC[C@@]21OCc1ccccn1	0.0
C[C@@H]1CNC[C@H]2CCCC[C@]21OCc1ccccn1	6.5

**C11H10N2O3 (±0.7 kcal/mol)**

isomer	enthalpy above the lowest of these (kcal/mol)
COc1cccc(C(=O)Nc2cnoc2)c1	53.2
N[C@@H](C(=O)O)c1cnc2ccc(O)cc2c1	0.0

**C10H20ClN (±0.2 kcal/mol)**

isomer	enthalpy above the lowest of these (kcal/mol)
CN[C@@H]1CC[C@](Cl)(C(C)(C)C)C1	0.0
CN[C@@H]1CC[C@@](Cl)(C(C)(C)C)C1	0.9

**C16H21N5O3 (±0.3 kcal/mol)**

isomer	enthalpy above the lowest of these (kcal/mol)
CC[C@@H](CCN)c1ncnc(/C=C\CNC(=O)Oc2ccco2)n1	0.0
CC[C@@H](CCN)c1ncnc(/C=C/CNC(=O)Oc2ccco2)n1	1.3

**C10H16BrNO5 (±0.3 kcal/mol)**

isomer	enthalpy above the lowest of these (kcal/mol)
COC[C@@H]1CC[C@H](C(=O)O)[C@@H](Br)[C@H]([N+](=O)[O-])C1	0.3
COC[C@@H]1CC[C@H](C(=O)O)[C@@H](Br)[C@@H]([N+](=O)[O-])C1	0.0
COC[C@@H]1CC[C@@H](C(=O)O)[C@H](Br)[C@H]([N+](=O)[O-])C1	0.8
COC[C@@H]1CC[C@@H](C(=O)O)[C@H](Br)[C@@H]([N+](=O)[O-])C1	0.1